Proton affinities of Cc1cccc(C=O)c1, computed (gas phase, 298.15 K, from a machine-learned potential, ±0.5 kcal/mol)

ion formed	atom	proton affinity (kcal/mol)
Cc1cccc(C=[OH+])c1	O	202.1